## Bond strengths of N#Cc1cccc(-c2ccc(F)cc2)c1, calculated (gas phase, 298.15 K, ±0.6 kcal/mol)

bond: radicals formed; bond dissociation enthalpy (kcal/mol)
C-C: [C]#N + Fc1ccc(-c2c[c]ccc2)cc1; 133.5
C-C: N#Cc1c[c]ccc1 + Fc1cc[c]cc1; 119.2
C-F: N#Cc1cccc(-c2cc[c]cc2)c1 + [F] (fluorine atom); 126.6
C-H: N#Cc1[c]ccc(-c2ccc(F)cc2)c1 + [H] (hydrogen atom); 114.9
C-H: N#Cc1c[c]cc(-c2ccc(F)cc2)c1 + [H] (hydrogen atom); 113.4
C-H: N#Cc1cc[c]c(-c2ccc(F)cc2)c1 + [H] (hydrogen atom); 113.0
C-H: N#Cc1cccc(-c2[c]cc(F)cc2)c1 + [H] (hydrogen atom); 112.9
C-H: N#Cc1cccc(-c2c[c]c(F)cc2)c1 + [H] (hydrogen atom); 115.4
C-H: N#Cc1[c]c(-c2ccc(F)cc2)ccc1 + [H] (hydrogen atom); 114.4